**Isomers, calculated (gas phase, 298.15 K)**

C9H13F3O2 (±1 kJ/mol):

isomer: ΔH relative to the lowest isomer listed (kJ/mol)
CC(C)(C)[C@@H]1C[C@@H](C(F)(F)F)OC1=O: 0.0
CC(C)(C)[C@@H]1C[C@H](C(F)(F)F)OC1=O: 1.6

C11H12FNO (±1 kJ/mol):

Nc1ccc([C@@H](C=O)/C=C/CF)cc1: 0.0
Nc1ccc([C@@H](C=O)/C=C\CF)cc1: 7.6

C7H9ClO2Si (±2 kJ/mol):

ClCO[SiH2]Oc1ccccc1: 0.0
OCO[SiH2]c1ccc(Cl)cc1: 97.0

C8H19NOS (±0.9 kJ/mol):

C[S@@](=O)[C@H](CN)CC(C)(C)C: 0.0
C[S@@](=O)[C@@H](CN)CC(C)(C)C: 2.1